Distorted molecules: computed positions (Å) and forces (eV/Å, ±0.009); atoms in the order of the SMILES, hydrogens last

C=C(O)CO/C=C\Oc1ccccc1:

Energy above the relaxed shape: 1.69 eV

atom x y z Fx Fy Fz
C1 1.31 2.37 2.55 7.42 4.32 1.59
C2 0.30 1.71 2.33 -7.80 -3.27 -2.67
O3 0.25 0.38 2.08 3.31 -0.23 1.53
C4 -1.09 2.33 2.22 0.06 -2.62 -1.15
O5 -1.89 1.62 1.15 0.60 0.35 2.71
C6 -1.45 1.91 -0.06 1.15 -0.07 -3.74
C7 -1.11 0.96 -1.00 -1.96 0.28 6.20
O8 -1.24 -0.36 -0.50 -0.34 1.22 -1.17
C9 -0.40 -1.23 -1.09 -0.55 -2.08 -0.26
C10 0.85 -0.91 -1.46 3.77 3.84 0.03
C11 1.78 -1.83 -1.97 -0.18 -0.31 -0.83
C12 1.32 -3.15 -2.17 0.11 1.80 0.67
C13 0.03 -3.50 -1.79 0.75 0.56 -0.10
C14 -0.81 -2.57 -1.29 -1.64 2.11 1.47
H15 2.32 1.88 2.59 -0.96 0.52 0.04
H16 1.27 3.47 2.69 0.02 -1.23 -0.12
H17 -0.51 0.03 1.70 -2.17 -0.02 -0.98
H18 -1.09 3.35 2.07 0.09 1.85 -0.54
H19 -1.60 2.10 3.12 -1.01 -0.29 1.03
H20 -1.40 2.96 -0.34 0.00 -0.16 0.04
H21 -0.82 1.17 -1.96 0.70 0.16 -2.50
H22 1.27 0.22 -1.27 -1.22 -2.86 -0.40
H23 2.81 -1.49 -2.30 -1.44 -0.60 0.62
H24 1.96 -3.86 -2.55 1.17 -1.36 -0.74
H25 -0.35 -4.46 -1.82 -0.17 -1.79 -0.43
H26 -1.81 -2.82 -0.92 0.28 -0.11 -0.29

O=C[C@H](F)/C=C\Cc1ccccc1:

Energy above the relaxed shape: 3.91 eV

atom x y z Fx Fy Fz
O1 -2.36 -1.98 -0.05 -1.88 1.53 -4.08
C2 -2.88 -1.42 -1.09 3.83 0.31 8.35
C3 -3.03 0.09 -1.08 2.48 -3.14 3.02
F4 -4.09 0.28 -1.77 -3.24 2.05 -2.14
C5 -1.80 0.60 -1.57 1.86 1.37 -9.05
C6 -0.60 1.04 -1.23 -3.71 -0.45 1.74
C7 -0.41 1.26 0.13 1.24 1.60 8.27
C8 0.79 0.53 0.72 2.80 -0.76 -0.99
C9 2.07 1.17 0.86 -3.07 3.13 -1.44
C10 3.16 0.45 1.13 6.26 -1.66 2.32
C11 3.16 -0.95 1.38 0.26 0.98 -0.58
C12 1.96 -1.59 1.14 3.06 -2.50 0.45
C13 0.87 -0.88 0.79 -3.57 0.17 0.13
H14 -3.26 -1.93 -1.85 -1.51 -2.39 -3.48
H15 -3.04 0.35 -0.04 -1.12 0.38 0.84
H16 -1.78 0.65 -2.87 -0.71 -0.58 3.42
H17 0.09 1.36 -1.89 2.12 0.74 -2.32
H18 -1.21 0.94 0.90 0.36 0.18 -1.90
H19 -0.25 2.35 0.60 -0.26 -1.54 -1.92
H20 2.16 2.31 0.61 -0.20 -2.12 0.65
H21 4.28 0.88 1.31 -3.00 -0.29 -0.71
H22 4.08 -1.52 1.65 -0.98 0.83 -0.31
H23 2.13 -2.73 1.13 -1.44 1.57 0.09
H24 -0.07 -1.46 0.70 0.45 0.60 -0.35

C=C(C)/C(O)=C\C(=O)CC(=O)O:

Energy above the relaxed shape: 2.08 eV

atom x y z Fx Fy Fz
C1 -1.59 1.92 1.66 0.02 -0.01 -0.02
C2 -0.50 1.16 1.52 -0.02 -0.03 0.01
C3 0.90 1.69 1.54 -0.01 -0.01 0.01
C4 -0.66 -0.32 1.44 -0.04 0.05 0.12
O5 -1.14 -0.89 2.57 0.01 0.02 -0.05
C6 -0.37 -1.13 0.41 0.04 0.06 -0.04
C7 0.05 -0.66 -0.90 -0.61 -0.39 0.90
O8 0.18 0.53 -1.18 0.16 0.05 -0.33
C9 0.29 -1.75 -1.93 -1.72 0.85 2.22
C10 1.06 -1.24 -3.01 5.68 -12.30 -6.91
O11 1.67 -2.29 -3.78 -3.28 4.94 4.24
O12 1.28 -0.13 -3.46 -0.44 5.00 0.20
H13 -1.50 2.99 1.76 -0.01 0.00 0.00
H14 -2.58 1.49 1.64 0.00 0.00 0.01
H15 0.89 2.77 1.68 0.00 0.01 -0.01
H16 1.48 1.24 2.35 0.01 0.00 0.00
H17 1.41 1.47 0.60 0.01 0.00 0.00
H18 -1.31 -0.19 3.21 0.00 -0.01 0.00
H19 -0.51 -2.19 0.55 0.01 0.00 -0.01
H20 -0.69 -2.03 -2.32 -0.06 0.00 0.03
H21 0.70 -2.64 -1.47 0.28 0.13 -0.36
H22 0.86 0.40 -2.75 -0.04 1.62 -0.01